Acidities, calculated (isolated molecules, 298.15 K, ±1.8 kJ/mol)

CS(=O)C[SiH3]:

ion formed: atom | deprotonation enthalpy (kJ/mol)
- CS(=O)[CH-][SiH3]: C | 1502.7

CS(=O)C[Si](C)(C)C:

- CS(=O)[CH-][Si](C)(C)C: C | 1520.3
- [CH2-]S(=O)C[Si](C)(C)C: C | 1562.2

dimethyl sulfoxide, CS(C)=O:

- [CH2-]S(C)=O: C | 1572.6

C#CCCSCBr:

- [C-]#CCCSCBr: C | 1547.6